# Proton affinities, calculated (gas phase, 298.15 K, ±0.5 kcal/mol)

## CC(CCN(C)C)C(N)=O

| ion formed | atom | proton affinity (kcal/mol) |
| --- | --- | --- |
| CC(CC[NH+](C)C)C(N)=O | N | 242.9 |

## OB(O)C=CC(F)(F)F

| ion formed | atom | proton affinity (kcal/mol) |
| --- | --- | --- |
| OB([OH2+])C=CC(F)(F)F | O | 177.7 |

## C#CCC1C=COC=C1

| ion formed | atom | proton affinity (kcal/mol) |
| --- | --- | --- |
| C#CCC1C=C[OH+]C=C1 | O | 178.9 |

## N#CCC(=O)C=CCCO

| ion formed | atom | proton affinity (kcal/mol) |
| --- | --- | --- |
| N#CCC(=O)C=CCC[OH2+] | O | 200.2 |
| N#CCC(=[OH+])C=CCCO | O | 197.8 |
| [NH+]#CCC(=O)C=CCCO | N | 193.0 |

## c1nc(OC2OCC3CCCNC3S2)n[nH]1

| ion formed | atom | proton affinity (kcal/mol) |
| --- | --- | --- |
| c1nc(OC2OCC3CCC[NH2+]C3S2)n[nH]1 | N | 230.4 |
| c1[nH]nc(OC2OCC3CCCNC3S2)[nH+]1 | N | 221.2 |
| c1nc(OC2OCC3CCCNC3S2)[nH+][nH]1 | N | 213.2 |
| c1nc(OC2OCC3CCCNC3[SH+]2)n[nH]1 | S | 206.4 |

## CSc1nc(CN)cs1

| ion formed | atom | proton affinity (kcal/mol) |
| --- | --- | --- |
| CSc1[nH+]c(CN)cs1 | N | 228.7 |
| CSc1nc(C[NH3+])cs1 | N | 225.0 |
| C[SH+]c1nc(CN)cs1 | S | 193.0 |

## O=CC=CC1CC1F

| ion formed | atom | proton affinity (kcal/mol) |
| --- | --- | --- |
| [OH+]=CC=CC1CC1F | O | 201.7 |

## C#Cc1cccc(S(=O)(=O)NCC)c1

| ion formed | atom | proton affinity (kcal/mol) |
| --- | --- | --- |
| C#Cc1cccc(S(=O)(=[OH+])NCC)c1 | O | 198.7 |

## NCNC(CC(O)Cl)Sc1nnncc1F

| ion formed | atom | proton affinity (kcal/mol) |
| --- | --- | --- |
| NC[NH2+]C(CC(O)Cl)Sc1nnncc1F | N | 225.4 |
| [NH3+]CNC(CC(O)Cl)Sc1nnncc1F | N | 225.4 |
| NCNC(CC(O)Cl)Sc1[nH+]nncc1F | N | 221.5 |
| NCNC(CC(O)Cl)Sc1n[nH+]ncc1F | N | 210.9 |
| NCNC(CC(O)Cl)Sc1nn[nH+]cc1F | N | 208.4 |

## CN(C)CC(=O)C=CCBr

| ion formed | atom | proton affinity (kcal/mol) |
| --- | --- | --- |
| C[NH+](C)CC(=O)C=CCBr | N | 230.9 |

## CS(=O)c1ccc(C(N)=O)o1

| ion formed | atom | proton affinity (kcal/mol) |
| --- | --- | --- |
| CS(=[OH+])c1ccc(C(N)=O)o1 | O | 210.6 |
| CS(=O)c1ccc(C(N)=[OH+])o1 | O | 207.7 |

## CCOC(=O)c1cccc(S(C)(=O)=O)c1

| ion formed | atom | proton affinity (kcal/mol) |
| --- | --- | --- |
| CCOC(=[OH+])c1cccc(S(C)(=O)=O)c1 | O | 199.6 |
| CCOC(=O)c1cccc(S(C)(=O)=[OH+])c1 | O | 197.7 |
| CC[OH+]C(=O)c1cccc(S(C)(=O)=O)c1 | O | 179.5 |